Computed geometry of FC(F)(F)c1ccc2cc(Br)cnc2c1, C10H5BrF3N (gas phase, Å, at the energy minimum)

Rotational constants (GHz): 1.830, 0.159, 0.150

20
FC(F)(F)c1ccc2cc(Br)cnc2c1 C10H5BrF3N
H -0.50 0.03 -2.97
H -1.48 -1.68 0.85
H 2.29 2.31 0.21
C -0.34 -0.01 -1.90
F -3.01 -1.06 -2.45
C 0.77 0.77 0.10
Br 3.02 2.54 3.09
C -0.92 -0.99 0.24
C 1.82 1.47 2.12
F -1.49 -2.55 -2.75
F -2.73 -2.61 -0.98
C 1.03 0.53 2.82
C 0.02 -0.15 0.87
C 0.57 0.82 -1.30
H 1.13 0.44 3.89
C -1.09 -0.92 -1.12
C -2.09 -1.79 -1.82
C 1.70 1.60 0.76
H 1.14 1.52 -1.89
N 0.16 -0.26 2.23